# Computed enthalpies of isomers of C16H20N2O3 (gas phase, 298.15 K, from a machine-learned potential, ±4 kJ/mol)

{"isomer": "C=C[C@@H]1CN1C#C[C@@H]1C[C@@]2([N+](=O)[O-])CCC[C@@H](C)[C@H]3O[C@]132", "enthalpy_above_the_lowest_of_these_kj_per_mol": 726.7}
{"isomer": "C=CCOC(=O)C[C@@](C)(OCC)c1ccc2[nH]cnc2c1", "enthalpy_above_the_lowest_of_these_kj_per_mol": 0.0}
{"isomer": "C=C[C@@]1(/C=C/c2cc(C(=O)O)ccc2NO)NCC[C@H]1C", "enthalpy_above_the_lowest_of_these_kj_per_mol": 170.1}
{"isomer": "CCc1ccc2c(c1)OCC[C@@H]2CCc1nc(OC)no1", "enthalpy_above_the_lowest_of_these_kj_per_mol": 95.4}
{"isomer": "C#C[C@@H]1[C@@H]2CC[C@@H](OC)[C@@H]2N(COc2cccnc2)[C@H]1O", "enthalpy_above_the_lowest_of_these_kj_per_mol": 242.3}
{"isomer": "C#C[C@@](N)(C(=O)OC)c1cccc(OC2CCCCC2)n1", "enthalpy_above_the_lowest_of_these_kj_per_mol": 124.1}